## Isomers (calculated, gas phase, 298.15 K)

### C7H8BNO4S (±3 kJ/mol)

isomer: enthalpy above the lowest of these (kJ/mol)
O=C(CB(O)O)O/N=C\c1cccs1: 0.0
O=C(Cc1cccs1)O/N=C/B(O)O: 35.2

### C3H5N5O3S (±2 kJ/mol)

CC(=O)n1nnnc1S(N)(=O)=O: 0.0
NS(=O)(=O)/C(=N/O)c1cn[nH]n1: 92.1

### C12H12O4 (±1.1 kJ/mol)

O=C(/C=C\[C@H](O)C(=O)O)Cc1ccccc1: 0.0
O=C(/C=C/[C@H](O)C(=O)O)Cc1ccccc1: 12.8

### C13H22N4O3S2 (±1.3 kJ/mol)

CS(=O)(=O)[C@]1(Cc2cn[nH]c2)CSN[C@H]1O[C@H]1CCCCN1: 0.0
CS(=O)(=O)[C@]1(Cc2cn[nH]c2)CSN[C@@H]1O[C@H]1CCCCN1: 6.4

### C13H15NO2 (±1.1 kJ/mol)

C=C[C@H](N/C=C/c1ccccc1)OC(C)=O: 0.0
C=C[C@H](N/C=C\c1ccccc1)OC(C)=O: 1.1

### C6H10O2S (±0.8 kJ/mol)

C=C[C@H](O)O/C=C/SC: 0.0
C=C[C@H](O)O/C=C\SC: 0.4